Calculated positions (Å) and forces (kcal/mol/Å, ±0.2), one bond to hydrogen stretched or pressed. Atoms in the order of the SMILES, hydrogens last

| molecule | bond | relaxed length (Å) | length (Å) | force on H, away from its neighbour (kcal/mol/Å) | energy above the relaxed shape (kcal/mol) |
| --- | --- | --- | --- | --- | --- |
| C=CCCC(=O)O[C@@H](C)CC1CCC1 | C13–H31 | 1.089 | 1.198 | -60.4 | 3.7 |
| CSCC[C@@H](Cl)C(C)C | C8–H19 | 1.091 | 1.309 | -90.5 | 12.2 |
| [N-]=[N+]=N/C=C/O | C4–H7 | 1.084 | 1.409 | -106.7 | 23.5 |
| CC(=O)O[C@@H]1OCOO1 | C7–H14 | 1.086 | 1.303 | -93.1 | 12.4 |

C=CCCC(=O)O[C@@H](C)CC1CCC1

{"atoms": ["C", "C", "C", "C", "C", "O", "O", "C", "C", "C", "C", "C", "C", "C", "H", "H", "H", "H", "H", "H", "H", "H", "H", "H", "H", "H", "H", "H", "H", "H", "H", "H", "H", "H"],
 "positions": [[-0.619, 2.904, -0.022], [0.701, 3.052, -0.114], [1.691, 2.407, 0.805], [2.732, 1.58, 0.043], [2.109, 0.463, -0.752], [2.152, 0.361, -1.952], [1.49, -0.415, 0.056], [0.838, -1.534, -0.591], [1.859, -2.616, -0.869], [-0.268, -1.98, 0.343], [-1.309, -0.907, 0.571], [-2.643, -1.274, 1.258], [-3.345, -0.277, 0.309], [-2.131, -0.403, -0.637], [-1.291, 3.391, -0.715], [-1.063, 2.293, 0.754], [1.11, 3.666, -0.91], [1.172, 1.776, 1.526], [2.224, 3.177, 1.367], [3.44, 1.143, 0.749], [3.282, 2.204, -0.659], [0.416, -1.168, -1.527], [1.375, -3.468, -1.344], [2.316, -2.95, 0.062], [2.635, -2.246, -1.535], [0.172, -2.299, 1.293], [-0.745, -2.859, -0.102], [-0.856, -0.055, 1.081], [-2.926, -2.3, 1.023], [-2.731, -1.116, 2.332], [-3.402, 0.817, 0.795], [-4.324, -0.545, -0.08], [-1.783, 0.487, -1.159], [-2.281, -1.208, -1.359]],
 "forces": [[-0.4, -0.4, 0.4], [-0.5, 0.2, -0.5], [0.5, 0.6, 0.0], [0.7, -0.3, 0.1], [-0.4, -0.3, 0.5], [0.1, 0.0, -0.5], [0.4, 0.5, 0.2], [-0.2, 0.0, -0.5], [0.1, 0.1, 0.3], [-0.4, -1.0, -0.1], [0.4, -0.1, 0.3], [0.2, 3.1, 1.4], [-1.7, 49.1, 22.1], [0.5, 2.4, 0.6], [0.2, -0.1, 0.2], [0.3, 0.3, -0.4], [0.2, -0.1, 0.2], [-0.2, -0.3, 0.2], [-0.1, -0.2, -0.1], [-0.3, 0.2, -0.2], [-0.1, 0.0, 0.2], [0.1, -0.1, 0.0], [-0.1, -0.2, -0.1], [-0.2, 0.0, 0.0], [0.1, 0.0, -0.1], [-0.1, 0.1, 0.0], [0.3, 0.4, 0.1], [-0.2, 0.0, -0.1], [-0.5, -0.6, -0.4], [0.2, -0.4, -0.5], [2.5, -55.1, -24.5], [-0.5, 2.3, 1.0], [-0.2, -0.7, 0.1], [-0.6, 0.1, 0.1]]}

CSCC[C@@H](Cl)C(C)C

{"atoms": ["C", "S", "C", "C", "C", "Cl", "C", "C", "C", "H", "H", "H", "H", "H", "H", "H", "H", "H", "H", "H", "H", "H", "H", "H"],
 "positions": [[2.365, -0.245, 2.289], [1.262, 1.173, 2.409], [1.274, 1.719, 0.687], [0.562, 0.783, -0.283], [-0.925, 0.65, -0.014], [-1.722, 2.232, -0.376], [-1.631, -0.465, -0.784], [-1.218, -1.825, -0.227], [-1.402, -0.397, -2.288], [2.533, -0.6, 3.302], [3.319, 0.051, 1.856], [1.928, -1.053, 1.705], [2.312, 1.864, 0.383], [0.79, 2.695, 0.691], [1.013, -0.21, -0.227], [0.715, 1.148, -1.3], [-1.087, 0.506, 1.053], [-2.698, -0.335, -0.592], [-1.399, -1.888, 1.068], [-1.812, -2.613, -0.69], [-0.17, -2.043, -0.436], [-2.013, -1.143, -2.793], [-0.36, -0.601, -2.537], [-1.665, 0.583, -2.683]],
 "forces": [[0.5, -0.4, -0.6], [-0.1, 0.3, 0.2], [0.3, -0.2, 0.3], [-0.3, 0.3, -0.3], [0.6, 0.8, 0.5], [-0.2, -0.1, -0.4], [-0.9, 0.1, 5.7], [-11.4, -2.4, 75.1], [0.8, -1.9, -0.1], [-0.1, -0.1, 0.2], [-0.3, 0.0, 0.2], [-0.1, 0.2, 0.1], [-0.2, 0.0, 0.0], [0.2, -0.1, -0.1], [0.0, 0.1, 0.0], [0.1, -0.1, -0.1], [-0.3, -0.3, -0.2], [0.0, -0.1, -0.1], [13.1, 3.8, -89.5], [-1.0, -0.3, 4.5], [-0.3, 0.0, 4.7], [0.0, 0.1, -0.2], [0.0, 0.1, 0.0], [-0.1, 0.2, 0.3]]}

[N-]=[N+]=N/C=C/O

{"atoms": ["N", "N", "N", "C", "C", "O", "H", "H", "H"],
 "positions": [[1.319, 3.055, 0.198], [1.182, 1.929, 0.232], [1.167, 0.699, 0.31], [-0.065, 0.081, -0.018], [-0.151, -1.249, 0.025], [-1.261, -1.977, -0.26], [-1.152, 0.904, -0.374], [0.691, -1.865, 0.3], [-1.982, -1.388, -0.496]],
 "forces": [[-0.6, -0.6, -0.1], [1.4, 0.3, 0.3], [-8.0, 2.5, -2.4], [-66.7, 58.0, -22.3], [-10.0, 1.7, -3.0], [1.1, -1.3, 0.4], [81.5, -63.4, 26.8], [0.8, 1.5, 0.2], [0.6, 1.3, 0.1]]}

CC(=O)O[C@@H]1OCOO1

{"atoms": ["C", "C", "O", "O", "C", "O", "C", "O", "O", "H", "H", "H", "H", "H", "H"],
 "positions": [[-2.511, -1.086, -0.405], [-1.29, -0.918, 0.441], [-1.005, -1.564, 1.412], [-0.517, 0.098, -0.034], [0.684, 0.318, 0.67], [1.099, 1.604, 0.371], [2.237, 1.446, -0.458], [2.136, 0.146, -0.969], [1.7, -0.54, 0.243], [-3.087, -1.929, -0.041], [-2.216, -1.244, -1.439], [-3.108, -0.177, -0.366], [0.544, 0.146, 1.733], [2.18, 2.27, -1.466], [3.143, 1.566, 0.138]],
 "forces": [[-0.2, -0.3, 0.3], [0.1, 0.0, 0.2], [0.1, 0.1, -0.1], [0.0, -0.2, 0.0], [-1.4, -1.0, 0.0], [3.6, 2.0, -3.0], [-7.9, 50.1, -62.5], [1.1, 5.2, -3.2], [-0.1, -0.5, 1.1], [0.1, 0.2, -0.1], [0.1, -0.1, -0.4], [-0.1, 0.4, 0.0], [0.1, 0.3, -0.1], [4.9, -59.5, 71.4], [-0.4, 3.4, -3.7]]}